Geometry, computed (gas phase, Å, at the energy minimum)

43
C15H25NS2
H 0.687 1.017 0.894
H -0.963 2.882 -4.289
H -2.396 1.210 -3.265
H -1.134 -2.075 -2.123
H -1.625 -1.268 -4.279
N 1.407 -1.837 3.631
H 0.092 1.645 -4.959
C -1.159 -0.545 -3.608
C 0.620 -1.084 1.315
C 1.701 -1.474 0.411
H 1.918 0.473 1.990
H 0.228 1.047 5.099
H -0.951 0.351 2.944
H 1.502 -1.027 5.532
H -0.483 -2.090 2.878
H 0.906 1.047 -2.712
C -0.532 1.899 -4.095
H 0.280 -0.227 -1.190
H 1.748 0.994 4.229
H -0.085 -0.622 -3.795
C 0.751 0.546 4.280
H -2.538 -1.034 -2.027
S -0.379 2.530 -1.340
C -0.798 -0.281 -1.025
C -1.455 -1.035 -2.188
H -0.108 -1.318 4.912
H 0.737 -3.080 2.095
C -1.649 0.865 -3.980
H -2.385 1.179 -1.220
H 2.349 -1.603 3.350
C -1.387 1.120 -0.790
H -2.160 0.824 -4.943
H -1.492 1.305 0.278
H 1.154 2.740 -3.056
C 0.878 -0.932 4.641
C 2.617 -1.768 -0.318
C 0.542 -2.087 2.502
H 3.420 -2.044 -0.956
C 0.035 0.823 2.960
H -0.138 1.897 2.878
S -0.994 -1.318 0.468
C 0.855 0.370 1.755
C 0.383 1.988 -2.885
SMILES: C#C[C@]1(S[C@H]2CCCCCSC2)CCCCNC1

39
C12H17N3O5S2
C 1.738 -0.112 1.890
H 2.371 2.256 -1.751
H -2.928 -1.282 -1.248
O -1.993 -1.541 -3.557
H 1.829 -2.037 -1.679
C 1.617 1.250 5.168
H 2.191 -2.002 0.070
C 1.400 -1.990 -0.676
N -0.757 0.569 -3.466
H -3.777 0.651 -2.157
C 1.168 0.442 -1.105
H -0.717 -3.309 -2.055
N 0.951 3.004 2.294
H 0.105 1.030 -3.214
O -3.025 1.208 -1.942
C -2.134 -0.752 -0.717
C -0.687 -2.793 -1.096
H 2.203 -1.057 2.162
C -2.443 0.743 -0.727
N 1.267 2.357 4.599
O 0.530 -3.063 -0.424
H -1.539 1.333 -0.588
C 1.246 2.047 3.251
H -1.500 -3.158 -0.471
O 1.833 0.221 4.335
H 0.478 2.622 1.489
S -0.750 -1.003 -3.101
C -0.798 -1.246 -1.291
C 1.810 1.408 -1.439
H -1.605 1.036 -3.151
H 2.338 0.384 1.126
C 0.503 -0.742 -0.575
S 0.077 -0.404 1.189
O 0.498 -1.532 -3.552
H -3.111 0.968 0.106
H 0.441 3.778 2.689
H 1.750 1.066 6.219
C 1.601 0.748 3.080
H -2.178 -1.100 0.316
SMILES: C#C[C@]1(SCc2ocnc2N)COC[C@]1(CCO)S(N)(=O)=O

40
C14H17Cl2F2NO3S
H 2.741 1.331 -0.773
C -1.447 1.934 2.211
H -2.589 -3.166 -1.833
C 0.838 2.840 2.604
C -0.654 3.169 2.592
H 2.724 -0.292 -1.438
H 1.044 2.141 3.421
Cl -3.201 2.272 2.220
C 1.312 2.218 1.292
C -1.131 -1.028 -2.062
O 1.070 -1.111 -3.503
H 2.362 1.947 1.389
H 0.570 0.293 1.802
H -1.304 1.151 2.958
H 0.420 0.674 -1.166
H 1.408 3.745 2.814
F -1.981 -5.039 -1.516
H 0.328 -3.969 -1.370
S -0.824 -3.174 0.597
C -1.006 1.349 0.880
O -0.476 -1.538 0.689
C -0.047 -1.859 -1.571
N 1.084 -1.921 -2.599
H -0.982 3.520 3.569
C 0.551 -1.268 -0.255
O 1.962 -2.740 -2.382
F -1.393 -3.870 -3.268
H 3.004 -0.060 0.285
H 1.427 -1.878 -0.007
H 1.239 2.947 0.482
H -1.610 0.483 0.631
C -0.495 -3.280 -1.195
H -2.864 0.306 -2.656
Cl -1.304 2.523 -0.451
C 0.933 0.221 -0.316
C -1.702 -3.784 -1.950
C -2.060 -0.328 -2.372
H -0.867 3.957 1.869
C 2.438 0.306 -0.573
C 0.484 0.979 0.951
SMILES: C#C[C@]1([N+](=O)[O-])[C@H](C(F)F)SO[C@@H]1[C@H](C)[C@H]1CCC[C@@H](Cl)[C@H]1Cl

30
C11H11NO5S2
C 2.428 -2.049 0.311
H 2.125 -3.015 0.703
C 0.035 1.110 -1.623
H -0.977 -0.318 2.002
H -1.394 -1.013 -3.763
H -2.993 2.429 4.429
H 0.567 1.623 1.686
C -2.746 2.092 3.453
O -3.115 -0.072 -0.643
H 3.295 -1.669 0.846
S -0.132 -0.601 -3.955
C 0.346 0.972 0.839
H 2.896 -1.163 -1.585
N -3.322 0.683 0.290
C -0.956 0.221 1.059
C -2.084 1.261 1.022
C -0.066 0.395 -2.593
H -1.113 -0.480 0.243
O 2.672 0.600 0.453
O -4.410 1.068 0.667
O 1.301 -1.183 0.565
H 1.069 -2.201 -2.207
H 0.845 2.659 -0.449
C 1.576 0.122 0.601
C -2.490 1.717 2.338
S -1.498 2.673 0.011
H 3.634 -2.737 -1.284
O 1.696 -2.841 -1.862
C 2.718 -2.156 -1.168
C 0.094 1.874 -0.384
SMILES: C#C[C@]1([N+](=O)[O-])C[C@@H](C(=O)OCCO)[C@@H](C#CS)S1

20
C8H5ClN4O2
C -1.000 1.914 2.033
C -0.624 0.395 -1.068
N -2.575 -0.577 0.209
C -1.134 -0.109 0.310
O -2.834 -1.700 0.596
N 1.809 0.835 -1.552
C 0.856 0.230 -0.886
H -0.108 -1.365 1.794
C -1.091 0.998 1.258
H -0.937 2.720 2.723
Cl -1.145 -0.693 -2.381
N 2.342 -1.049 0.458
H 3.880 0.889 -1.654
N 3.337 -0.450 -0.217
H -0.960 1.398 -1.306
O -3.360 0.231 -0.249
C -0.156 -1.228 0.719
C 3.035 0.437 -1.157
C 1.117 -0.709 0.119
H -0.452 -2.166 0.251
SMILES: C#C[C@]1([N+](=O)[O-])Cc2nncnc2[C@H]1Cl

23
C8H13BrSi
H 1.224 -1.029 1.919
Si -0.161 0.829 0.014
H -0.494 2.540 -1.741
H -1.707 0.653 1.936
H 1.779 -2.412 -0.791
Br 0.455 -3.393 1.712
C -1.770 1.054 0.923
C -0.816 -1.772 -0.745
C 1.229 1.684 0.925
H -2.576 0.531 0.407
C -1.710 -2.338 -1.326
H 2.436 -0.782 -0.278
H 1.040 2.759 0.942
H 1.311 1.353 1.961
C 1.643 -1.514 -0.207
H -2.039 2.108 0.994
H 0.655 1.309 -2.273
C 0.938 -1.659 1.091
H -1.073 0.959 -2.273
C -0.278 1.470 -1.731
H 2.194 1.532 0.441
C 0.203 -1.016 -0.070
H -2.482 -2.864 -1.831
SMILES: C#C[C@]1([Si](C)(C)C)C[C@@H]1Br